## Bond strengths, calculated (isolated molecules, 298.15 K, ±0.6 kcal/mol)

### CC(C)(C)c1cccc(C(C)(C)C)c1

bond	radicals formed	bond dissociation enthalpy (kcal/mol)
C-C	[CH3] (methyl radical) + C[C](C)c1cccc(C(C)(C)C)c1	76.1
C-C	C[C](C)C (tert-butyl radical) + CC(C)(C)c1c[c]ccc1	98.0
C-H	[CH2]C(C)(C)c1cccc(C(C)(C)C)c1 + [H] (hydrogen atom)	101.9
C-H	CC(C)(C)c1[c]c(C(C)(C)C)ccc1 + [H] (hydrogen atom)	109.8
C-H	CC(C)(C)c1[c]ccc(C(C)(C)C)c1 + [H] (hydrogen atom)	111.6
C-H	CC(C)(C)c1c[c]cc(C(C)(C)C)c1 + [H] (hydrogen atom)	112.0

### CC(C)(C)c1cccc(C(F)(F)F)c1

bond	radicals formed	bond dissociation enthalpy (kcal/mol)
C-C	[CH3] (methyl radical) + C[C](C)c1cccc(C(F)(F)F)c1	76.0
C-C	C[C](C)C (tert-butyl radical) + FC(F)(F)c1c[c]ccc1	99.3
C-H	[CH2]C(C)(C)c1cccc(C(F)(F)F)c1 + [H] (hydrogen atom)	102.0
C-C	CC(C)(C)c1c[c]ccc1 + F[C](F)F	110.7
C-H	CC(C)(C)c1[c]ccc(C(F)(F)F)c1 + [H] (hydrogen atom)	111.7
C-H	CC(C)(C)c1[c]c(C(F)(F)F)ccc1 + [H] (hydrogen atom)	112.6
C-H	CC(C)(C)c1c[c]cc(C(F)(F)F)c1 + [H] (hydrogen atom)	113.0
C-H	CC(C)(C)c1cc[c]c(C(F)(F)F)c1 + [H] (hydrogen atom)	114.5
C-F	CC(C)(C)c1cccc([C](F)F)c1 + [F] (fluorine atom)	119.5

### CC(C)(C)c1cccc(C2CC2)c1

bond	radicals formed	bond dissociation enthalpy (kcal/mol)
C-C	[CH3] (methyl radical) + C[C](C)c1cccc(C2CC2)c1	75.9
C-H	CC(C)(C)c1cccc([C]2CC2)c1 + [H] (hydrogen atom)	97.9
C-C	C[C](C)C (tert-butyl radical) + [c]1cccc(C2CC2)c1	98.1
C-H	[CH2]C(C)(C)c1cccc(C2CC2)c1 + [H] (hydrogen atom)	101.9
C-H	CC(C)(C)c1cccc(C2[CH]C2)c1 + [H] (hydrogen atom)	108.1
C-H	CC(C)(C)c1[c]c(C2CC2)ccc1 + [H] (hydrogen atom)	110.6
C-H	CC(C)(C)c1[c]ccc(C2CC2)c1 + [H] (hydrogen atom)	111.7
C-H	CC(C)(C)c1c[c]cc(C2CC2)c1 + [H] (hydrogen atom)	112.2
C-C	CC(C)(C)c1c[c]ccc1 + [CH]1CC1	112.2
C-H	CC(C)(C)c1cc[c]c(C2CC2)c1 + [H] (hydrogen atom)	112.3

### CC(C)(C)c1cccc(C=O)c1

bond	radicals formed	bond dissociation enthalpy (kcal/mol)
C-C	[CH3] (methyl radical) + C[C](C)c1cccc(C=O)c1	76.2
C-H	CC(C)(C)c1cccc([C]=O)c1 + [H] (hydrogen atom)	91.0
C-C	C[C](C)C (tert-butyl radical) + O=Cc1c[c]ccc1	99.0
C-C	CC(C)(C)c1c[c]ccc1 + [CH]=O (formyl radical)	99.3
C-H	[CH2]C(C)(C)c1cccc(C=O)c1 + [H] (hydrogen atom)	102.4
C-H	CC(C)(C)c1[c]ccc(C=O)c1 + [H] (hydrogen atom)	111.5
C-H	CC(C)(C)c1c[c]cc(C=O)c1 + [H] (hydrogen atom)	112.7
C-H	CC(C)(C)c1[c]c(C=O)ccc1 + [H] (hydrogen atom)	113.5
C-H	CC(C)(C)c1cc[c]c(C=O)c1 + [H] (hydrogen atom)	113.7

### CC(C)(C)c1cccc(CCl)c1

bond	radicals formed	bond dissociation enthalpy (kcal/mol)
C-Cl	[CH2]c1cccc(C(C)(C)C)c1 + [Cl] (chlorine atom)	71.7
C-C	[CH3] (methyl radical) + C[C](C)c1cccc(CCl)c1	75.8
C-H	CC(C)(C)c1cccc([CH]Cl)c1 + [H] (hydrogen atom)	86.7
C-C	C[C](C)C (tert-butyl radical) + ClCc1c[c]ccc1	98.7
C-C	CC(C)(C)c1c[c]ccc1 + [CH2]Cl	100.7
C-H	[CH2]C(C)(C)c1cccc(CCl)c1 + [H] (hydrogen atom)	102.3
C-H	CC(C)(C)c1[c]ccc(CCl)c1 + [H] (hydrogen atom)	111.6
C-H	CC(C)(C)c1[c]c(CCl)ccc1 + [H] (hydrogen atom)	111.8
C-H	CC(C)(C)c1c[c]cc(CCl)c1 + [H] (hydrogen atom)	112.6
C-H	CC(C)(C)c1cc[c]c(CCl)c1 + [H] (hydrogen atom)	113.4

### CC(C)(C)c1cccc(Cc2ccccc2)c1

bond	radicals formed	bond dissociation enthalpy (kcal/mol)
C-C	[CH3] (methyl radical) + C[C](C)c1cccc(Cc2ccccc2)c1	76.1
C-H	CC(C)(C)c1cccc([CH]c2ccccc2)c1 + [H] (hydrogen atom)	83.1
C-C	CC(C)(C)c1c[c]ccc1 + [CH2]c1ccccc1 (benzyl radical)	90.6
C-C	[CH2]c1cccc(C(C)(C)C)c1 + [c]1ccccc1 (phenyl radical)	90.6
C-C	C[C](C)C (tert-butyl radical) + [c]1cccc(Cc2ccccc2)c1	98.4
C-H	[CH2]C(C)(C)c1cccc(Cc2ccccc2)c1 + [H] (hydrogen atom)	102.0
C-H	CC(C)(C)c1[c]c(Cc2ccccc2)ccc1 + [H] (hydrogen atom)	111.4
C-H	CC(C)(C)c1[c]ccc(Cc2ccccc2)c1 + [H] (hydrogen atom)	111.6
C-H	CC(C)(C)c1c[c]cc(Cc2ccccc2)c1 + [H] (hydrogen atom)	112.0
C-H	CC(C)(C)c1cccc(Cc2c[c]ccc2)c1 + [H] (hydrogen atom)	112.4
C-H	CC(C)(C)c1cccc(Cc2[c]cccc2)c1 + [H] (hydrogen atom)	112.5
C-H	CC(C)(C)c1cccc(Cc2cc[c]cc2)c1 + [H] (hydrogen atom)	112.9
C-H	CC(C)(C)c1cc[c]c(Cc2ccccc2)c1 + [H] (hydrogen atom)	112.9